# Deprotonation enthalpy by substituent, computed (isolated molecules, 298.15 K, from a machine-learned potential, ±1.8 kJ/mol)

substituent: molecule | product | deprotonation enthalpy (kJ/mol)
nitro: O=[N+]([O-])CCCS | O=[N+]([O-])[CH-]CCS | 1464.4
carbamoyl: NC(=O)CCCS | NC(=O)[CH-]CCS | 1531.7
acetyl: CC(=O)CCCS | CC(=O)[CH-]CCS | 1504.5
carboxy: O=C(O)CCCS | O=C(O)[CH-]CCS | 1517.1
methylsulfonyl: CS(=O)(=O)CCCS | CS(=O)(=O)[CH-]CCS | 1520.1